Enthalpies of isomers, calculated (isolated molecules, 298.15 K, from a machine-learned potential, ±0.2 kcal/mol)

C9H11F3O

{"isomer": "C=CO[C@@H](/C=C\\C(F)(F)F)C(=C)C", "delta_h_relative_to_the_lowest_isomer_listed_kcal_per_mol": 4.0}
{"isomer": "C=CO[C@@H](/C=C/C(F)(F)F)C(=C)C", "delta_h_relative_to_the_lowest_isomer_listed_kcal_per_mol": 0.0}

C6H8Cl2O

{"isomer": "O=C1CC[C@@H](Cl)C[C@H]1Cl", "delta_h_relative_to_the_lowest_isomer_listed_kcal_per_mol": 1.5}
{"isomer": "O=C1CC[C@@H](Cl)C[C@@H]1Cl", "delta_h_relative_to_the_lowest_isomer_listed_kcal_per_mol": 0.0}

CH4N2S

{"isomer": "N/N=C\\S", "delta_h_relative_to_the_lowest_isomer_listed_kcal_per_mol": 37.6}
{"isomer": "NC(N)=S", "delta_h_relative_to_the_lowest_isomer_listed_kcal_per_mol": 0.0}

C7H11F2NO2

{"isomer": "CC(C)/C=N\\OC(=O)CC(F)F", "delta_h_relative_to_the_lowest_isomer_listed_kcal_per_mol": 1.0}
{"isomer": "CC(C)/C=N/OC(=O)CC(F)F", "delta_h_relative_to_the_lowest_isomer_listed_kcal_per_mol": 0.0}

C3H5NO3S

{"isomer": "O=[N+]([O-])[C@@H]1SC[C@H]1O", "delta_h_relative_to_the_lowest_isomer_listed_kcal_per_mol": 1.2}
{"isomer": "O=[N+]([O-])[C@@H]1SC[C@@H]1O", "delta_h_relative_to_the_lowest_isomer_listed_kcal_per_mol": 0.0}

C12H15FO

{"isomer": "C=C[C@@H](CF)C[C@@H](C=C)c1ccco1", "delta_h_relative_to_the_lowest_isomer_listed_kcal_per_mol": 0.1}
{"isomer": "C=C[C@@H](CF)C[C@H](C=C)c1ccco1", "delta_h_relative_to_the_lowest_isomer_listed_kcal_per_mol": 0.0}